Calculated geometry (isolated molecules, Å, at the energy minimum)

**C=CCC(=N)Cc1ccc(Cl)cc1, C11H12ClN**

25
C11H12ClN
H -0.0648 2.3894 1.4776
C -1.3024 1.8201 -2.1348
C -0.4455 -1.3026 0.7725
H -2.2758 -0.3509 1.2298
C 2.4825 -3.2486 0.7444
H 3.0102 -3.9801 0.1502
H 1.2831 -1.2758 2.0065
H 1.7916 -2.1630 -0.9026
H -0.4223 -3.0644 0.0993
H -1.9626 -0.0955 -1.4377
C -0.4115 2.2251 0.4655
H -0.8934 0.2833 2.1361
C 1.0592 -1.2038 0.9384
H -1.6457 1.6749 -3.1483
C 1.8166 -2.2434 0.1787
H 2.5214 -3.3586 1.8205
H 0.2596 4.1526 -0.2314
C -1.0389 1.0262 0.1390
N -1.0770 -2.3169 0.3338
C -0.6735 3.0080 -1.7815
C -0.2254 3.2223 -0.4872
C -1.4799 0.8361 -1.1720
C -1.2261 -0.0711 1.1585
Cl -0.4474 4.2402 -2.9776
H 1.3680 -0.2036 0.6224

Rotational constants (GHz): 1.483, 0.296, 0.283

**C=CCC(=N)Cc1ccncc1, C10H12N2**

24
C10H12N2
N 2.1827 0.1295 0.9835
C 0.9397 -0.1428 0.9853
H 1.5666 -2.2467 -0.9614
C 1.2808 -2.4628 0.0621
H -0.7818 0.6199 2.0059
C 0.3320 -1.5038 0.7044
C -0.7474 1.4093 0.0231
N -2.0266 2.2362 -2.3439
H 2.4914 -4.1842 0.1714
H -0.0327 -1.9086 1.6523
H -2.7445 0.9412 0.6795
H -0.1533 2.7154 -3.0404
C -2.7132 1.7471 -1.3109
H 0.5121 1.7938 1.7116
H -3.7867 1.6886 -1.4383
C -0.0432 0.9630 1.2794
H -0.5474 -1.3571 0.0710
H 2.7257 -0.7055 0.7586
C -2.1271 1.3251 -0.1217
H 1.0554 2.0003 -0.9958
C 1.8001 -3.5250 0.6755
C -0.6997 2.3140 -2.1969
H 1.5389 -3.7642 1.6981
C -0.0218 1.9175 -1.0525

Rotational constants (GHz): 1.924, 0.480, 0.464

**C=CCC(=N)F, C4H6FN**

12
C4H6FN
C 0.0454 -0.1102 -0.7486
F -0.0107 -2.2048 0.3294
H -2.3576 -2.1324 0.2554
N -2.0335 -1.2719 -0.1791
C -0.7846 -1.2166 -0.1894
C 0.9312 0.5130 0.2919
H 1.6536 -0.1382 0.7677
H 0.1434 2.4631 0.1779
H 0.6592 -0.5347 -1.5469
C 0.8609 1.7961 0.6368
H -0.6272 0.6257 -1.1800
H 1.5198 2.2107 1.3849

Rotational constants (GHz): 7.356, 2.189, 1.899